Enthalpies of isomers (calculated, isolated molecules, 298.15 K)

C10H8N6O2S (±0.3 kcal/mol)

isomer,relative enthalpy (kcal/mol)
CS(=O)(=O)c1cnnn1/C=C/c1ccc(C#N)nn1,0.0
CS(=O)(=O)c1cnnn1/C=C\c1ccc(C#N)nn1,2.5

C10H15F3O (±0.2 kcal/mol)

isomer,relative enthalpy (kcal/mol)
C=C[C@H](COC)C[C@H](C=C)C(F)(F)F,0.0
C=C[C@H](COC)C[C@@H](C=C)C(F)(F)F,0.9

C10H9F3S (±0.2 kcal/mol)

isomer,relative enthalpy (kcal/mol)
CS/C=C/c1cccc(C(F)(F)F)c1,0.0
CS/C=C\c1cccc(C(F)(F)F)c1,0.2

C13H18BN3O2S3 (±0.3 kcal/mol)

isomer,relative enthalpy (kcal/mol)
C=C[C@H]1C[C@]2(B(O)O)CCC[C@H](/N=N/c3cnsc3S)[C@H]2S1,0.0
C=C[C@H]1C[C@]2(B(O)O)CCC[C@@H](/N=N\c3cnsc3S)[C@@H]2S1,7.0
C=C[C@H]1C[C@]2(B(O)O)CCC[C@H](/N=N\c3cnsc3S)[C@@H]2S1,9.2
C=C[C@H]1C[C@]2(B(O)O)CCC[C@H](/N=N\c3cnsc3S)[C@H]2S1,13.3

C10H8ClF3 (±0.6 kcal/mol)

isomer,relative enthalpy (kcal/mol)
FC(F)(F)C/C=C/c1cccc(Cl)c1,0.0
C/C(Cl)=C/c1ccc(C(F)(F)F)cc1,0.8
FC(F)(F)c1ccc(/C=C/CCl)cc1,3.2
FC(F)(F)c1cccc(/C=C/CCl)c1,3.2
FC(F)(F)c1ccc([C@H]2C[C@@H]2Cl)cc1,13.0

C11H13BrO3 (±0.7 kcal/mol)

isomer,relative enthalpy (kcal/mol)
COc1ccc(C[C@H](Br)CC(=O)O)cc1,0.0
COc1ccc(C[C@H](Br)OC(C)=O)cc1,7.6
COc1ccc([C@H](CBr)OC(C)=O)cc1,8.0
COC(=O)[C@H](Br)CCOc1ccccc1,12.7

C9H12O2 (±0.2 kcal/mol)

isomer,relative enthalpy (kcal/mol)
C#C[C@H]1CCC[C@H](C(C)=O)O1,0.0
C#C[C@H]1CCC[C@@H](C(C)=O)O1,0.4

C10H9N3O2S (±0.3 kcal/mol)

isomer,relative enthalpy (kcal/mol)
O/N=C/c1cc(NO)c2nccc(S)c2c1,0.0
O/N=C\c1cc(NO)c2nccc(S)c2c1,3.1